Conformers of FC(F)(F)O/C=C/C=N/CCl (calculated, isolated molecules, atoms numbered as in the SMILES, hydrogens last, machine-learned potential, ±0.1 kcal/mol)

| conformer | shape | relative energy (kcal/mol) |
| --- | --- | --- |
| 1 | F1-C2-O5-C6 58°; C2-O5-C6-C7 176°; C6-C7-C8-N9 180°; C8-N9-C10-Cl11 111° | 0.00 |
| 2 | F1-C2-O5-C6 -179°; C2-O5-C6-C7 -2°; C6-C7-C8-N9 -179°; C8-N9-C10-Cl11 112° | 1.08 |
| 3 | F1-C2-O5-C6 60°; C2-O5-C6-C7 175°; C6-C7-C8-N9 -7°; C8-N9-C10-Cl11 112° | 1.68 |
| 4 | F1-C2-O5-C6 -60°; C2-O5-C6-C7 -179°; C6-C7-C8-N9 -180°; C8-N9-C10-Cl11 179° | 2.26 |
| 5 | F1-C2-O5-C6 60°; C2-O5-C6-C7 1°; C6-C7-C8-N9 -180°; C8-N9-C10-Cl11 179° | 3.37 |

16
FC(F)(F)O/C=C/C=N/CCl conformer 1, 0.00 kcal/mol
F 3.797 0.207 0.261
C 3.171 1.264 0.779
F 3.931 2.326 0.631
F 3.008 1.025 2.079
O 1.993 1.508 0.159
C 1.084 0.476 0.180
C -0.132 0.653 -0.334
C -1.090 -0.434 -0.333
N -2.259 -0.278 -0.818
C -3.112 -1.433 -0.769
Cl -4.442 -1.151 0.388
H 1.425 -0.451 0.619
H -0.428 1.600 -0.761
H -0.766 -1.389 0.098
H -3.577 -1.582 -1.738
H -2.603 -2.342 -0.443

16
FC(F)(F)O/C=C/C=N/CCl conformer 2, 1.08 kcal/mol
F -2.287 0.910 3.763
C -1.561 0.893 2.665
F -2.093 1.738 1.788
F -0.338 1.326 2.956
O -1.555 -0.385 2.210
C -0.850 -0.697 1.075
C -0.152 0.120 0.283
C 0.531 -0.435 -0.870
N 1.217 0.311 -1.645
C 1.858 -0.356 -2.743
Cl 1.113 0.163 -4.280
H -0.933 -1.756 0.889
H -0.059 1.182 0.450
H 0.436 -1.513 -1.042
H 2.900 -0.056 -2.792
H 1.773 -1.444 -2.707

16
FC(F)(F)O/C=C/C=N/CCl conformer 3, 1.68 kcal/mol
F 0.111 -2.593 2.367
C 0.052 -1.417 2.986
F -1.235 -1.114 3.137
F 0.606 -1.530 4.174
O 0.721 -0.454 2.310
C 0.275 -0.208 1.033
C 0.803 0.793 0.332
C 0.370 1.067 -1.036
N -0.431 0.297 -1.664
C -0.777 0.707 -2.995
Cl -0.085 -0.443 -4.174
H -0.494 -0.860 0.645
H 1.562 1.422 0.773
H 0.769 1.973 -1.502
H -1.853 0.665 -3.124
H -0.396 1.694 -3.263

16
FC(F)(F)O/C=C/C=N/CCl conformer 4, 2.26 kcal/mol
F -2.597 1.953 -2.022
C -3.019 0.747 -1.645
F -4.318 0.788 -1.452
F -2.755 -0.090 -2.647
O -2.440 0.349 -0.489
C -1.068 0.251 -0.513
C -0.411 -0.150 0.574
C 1.035 -0.252 0.559
N 1.670 -0.638 1.595
C 3.104 -0.702 1.459
Cl 3.852 -1.230 2.982
H -0.588 0.515 -1.445
H -0.934 -0.405 1.484
H 1.540 0.016 -0.376
H 3.400 -1.425 0.703
H 3.529 0.273 1.230